**Tautomers, calculated (gas phase, 298.15 K, ±0.02 eV)**

| tautomer A | tautomer B | ΔH (A to B) (eV) | ΔG (A to B) (eV) |
| --- | --- | --- | --- |
| CC(C)CC(=O)C=CCBr | CC(C)C=C(O)C=CCBr | 0.357 | 0.353 |
| CC(C)CC(=O)C=CCC(C)(C)C | CC(C)C=C(O)CC=CC(C)(C)C | 0.526 | 0.528 |
| CC(C)CC(=O)C=CCC(C)(C)C | CC(C)CC(=O)CC=CC(C)(C)C | 0.073 | 0.079 |
| CC(C)CC(=O)C=CCC(C)(C)C | CC(C)CC(O)=CC=CC(C)(C)C | 0.340 | 0.337 |
| CC(C)CC(=O)C=CCC(C)(C)C | CC(C)C=C(O)C=CCC(C)(C)C | 0.410 | 0.404 |
| CC(C)CC(=O)C=CCC(F)(F)F | CC(C)CC(O)=CC=CC(F)(F)F | 0.354 | 0.368 |
| CC(C)CC(=O)C=CCC(F)(F)F | CC(C)C=C(O)C=CCC(F)(F)F | 0.356 | 0.352 |
| CC(C)CC(=O)C=CCC(F)(F)F | CC(C)CC(=O)CC=CC(F)(F)F | 0.145 | 0.136 |
| CC(C)CC(=O)C=CCC(F)(F)F | CC(C)C=C(O)CC=CC(F)(F)F | 0.603 | 0.598 |
| CC(C)CC(=O)C=CCC=O | CC(C)C=C(O)C=CCC=O | 0.402 | 0.391 |
| CC(C)CC(=O)C=CCC=O | CC(C)CC(=O)CC=CC=O | -0.091 | -0.091 |
| CC(C)CC(=O)C=CCC=O | CC(C)C=C(O)C=CC=CO | 0.513 | 0.524 |
| CC(C)CC(=O)C=CCC=O | CC(C)CC(O)=CC=CC=O | 0.088 | 0.112 |
| CC(C)CC(=O)C=CCCN | CC(C)C=C(O)C=CCCN | 0.401 | 0.399 |
| CC(C)CC(=O)C=CCCN | CC(C)C=C(O)CC=CCN | 0.582 | 0.572 |
| CC(C)CC(=O)C=CCCN | CC(C)CC(O)=CC=CCN | 0.346 | 0.335 |
| CC(C)CC(=O)C=CCCN | CC(C)CC(=O)CC=CCN | 0.101 | 0.090 |
| CC(C)CC(=O)C=CCCc1ccccc1 | CC(C)CC(=O)CC=CCc1ccccc1 | 0.101 | 0.090 |
| CC(C)CC(=O)C=CCCc1ccccc1 | CC(C)CC(O)=CC=CCc1ccccc1 | 0.342 | 0.328 |
| CC(C)CC(=O)C=CCCc1ccccc1 | CC(C)C=C(O)CC=CCc1ccccc1 | 0.596 | 0.590 |
| CC(C)CC(=O)C=CCCc1ccccc1 | CC(C)C=C(O)C=CCCc1ccccc1 | 0.445 | 0.434 |
| CC(C)CC(=O)C=CCN | CC(C)C=C(O)C=CCN | 0.387 | 0.431 |
| CC(C)CC(=O)C=CCN(C)C | CC(C)C=C(O)C=CCN(C)C | 0.418 | 0.401 |
| CC(C)CC(=O)C=CCO | CC(C)C=C(O)C=CCO | 0.393 | 0.429 |
| CC(C)CC(=O)C=CCS | CC(C)C=C(O)C=CCS | 0.390 | 0.385 |
| CC(C)CC(=O)C=CCS(C)(=O)=O | CC(C)C=C(O)C=CCS(C)(=O)=O | 0.393 | 0.368 |
| CC(C)CC(=O)C=CC[N+](=O)[O-] | CC(C)CC(O)=CC=C=[N+]([O-])O | 1.982 | 1.964 |
| CC(C)CC(=O)C=CC[N+](=O)[O-] | CC(C)C=C(O)CC=C=[N+]([O-])O | 2.166 | 2.123 |
| CC(C)CC(=O)C=CC[N+](=O)[O-] | CC(C)C=C(O)C=CC[N+](=O)[O-] | 0.341 | 0.373 |
| CC(C)CC(=O)C=CC[N+](=O)[O-] | CC(C)CC(=O)CC=C[N+](=O)[O-] | 0.052 | 0.037 |